Relaxed molecules: calculated positions (Å); atoms in the order of the SMILES, hydrogens last

Cc1ccc([C@H]2COC2=O)cc1

Bonds of each atom but hydrogen, with their lengths:
C1: C2 1.501, H13 1.091, H14 1.088, H15 1.088
C2: C1 1.501, C3 1.396, C12 1.393
C3: C2 1.396, C4 1.387, H16 1.082
C4: C3 1.387, C5 1.396, H17 1.084
C5: C4 1.396, C6 1.497, C11 1.391
C6: C5 1.497, C7 1.537, C9 1.532, H18 1.088
C7: C6 1.537, O8 1.464, H19 1.086, H20 1.086
O8: C7 1.464, C9 1.369
C9: C6 1.532, O8 1.369, O10 1.185
O10: C9 1.185
C11: C5 1.391, C12 1.391, H21 1.082
C12: C2 1.393, C11 1.391, H22 1.082

atom x y z
C1 -1.122 -2.083 -2.770
C2 -0.693 -1.143 -1.681
C3 -0.071 -1.621 -0.526
C4 0.359 -0.753 0.467
C5 0.174 0.624 0.335
C6 0.622 1.560 1.414
C7 0.180 1.286 2.860
O8 1.574 1.118 3.273
C9 2.020 1.326 1.995
O10 3.138 1.294 1.602
C11 -0.445 1.106 -0.814
C12 -0.874 0.232 -1.808
H13 -0.312 -2.242 -3.483
H14 -1.401 -3.054 -2.365
H15 -1.972 -1.685 -3.320
H16 0.080 -2.686 -0.405
H17 0.850 -1.152 1.347
H18 0.493 2.598 1.113
H19 -0.373 0.363 3.004
H20 -0.278 2.115 3.392
H21 -0.594 2.171 -0.934
H22 -1.357 0.627 -2.692

CO[C@H]1CCC=C[C@@H]1Cc1ccccc1

Bonds of each atom but hydrogen, with their lengths:
C1: O2 1.410, H16 1.095, H17 1.087, H18 1.093
O2: C1 1.410, C3 1.418
C3: O2 1.418, C4 1.521, C8 1.520, H19 1.100
C4: C3 1.521, C5 1.525, H20 1.091, H21 1.092
C5: C4 1.525, C6 1.501, H22 1.093, H23 1.094
C6: C5 1.501, C7 1.335, H24 1.083
C7: C6 1.335, C8 1.505, H25 1.085
C8: C3 1.520, C7 1.505, C9 1.542, H26 1.097
C9: C8 1.542, C10 1.503, H27 1.089, H28 1.092
C10: C9 1.503, C11 1.397, C15 1.396
C11: C10 1.397, C12 1.390, H29 1.082
C12: C11 1.390, C13 1.391, H30 1.081
C13: C12 1.391, C14 1.391, H31 1.081
C14: C13 1.391, C15 1.390, H32 1.082
C15: C10 1.396, C14 1.390, H33 1.082

atom x y z
C1 -2.926 -0.715 0.789
O2 -1.678 -0.849 1.431
C3 -0.777 0.203 1.125
C4 -1.083 1.481 1.890
C5 -0.153 2.599 1.430
C6 1.271 2.129 1.370
C7 1.610 0.838 1.396
C8 0.620 -0.294 1.459
C9 1.045 -1.488 0.580
C10 0.937 -1.237 -0.898
C11 -0.170 -1.704 -1.610
C12 -0.304 -1.454 -2.971
C13 0.672 -0.729 -3.646
C14 1.783 -0.264 -2.950
C15 1.913 -0.518 -1.590
H16 -2.802 -0.649 -0.297
H17 -3.506 -1.602 1.030
H18 -3.475 0.165 1.133
H19 -0.830 0.414 0.047
H20 -2.124 1.774 1.744
H21 -0.940 1.289 2.955
H22 -0.229 3.454 2.106
H23 -0.459 2.965 0.445
H24 2.049 2.880 1.309
H25 2.660 0.566 1.377
H26 0.586 -0.669 2.489
H27 0.420 -2.340 0.844
H28 2.075 -1.747 0.836
H29 -0.931 -2.267 -1.085
H30 -1.167 -1.827 -3.505
H31 0.574 -0.536 -4.705
H32 2.552 0.293 -3.468
H33 2.784 -0.156 -1.059

C=C(C)c1ccc(CC#N)cc1

Bonds of each atom but hydrogen, with their lengths:
C1: C2 1.339, H13 1.080, H14 1.080
C2: C1 1.339, C3 1.502, C4 1.481
C3: C2 1.502, H15 1.088, H16 1.091, H17 1.092
C4: C2 1.481, C5 1.398, C12 1.398
C5: C4 1.398, C6 1.387, H18 1.081
C6: C5 1.387, C7 1.393, H19 1.081
C7: C6 1.393, C8 1.510, C11 1.391
C8: C7 1.510, C9 1.467, H20 1.090, H21 1.090
C9: C8 1.467, N10 1.156
N10: C9 1.156
C11: C7 1.391, C12 1.389, H22 1.084
C12: C4 1.398, C11 1.389, H23 1.080

atom x y z
C1 0.097 -2.156 2.525
C2 -0.050 -2.041 1.199
C3 -0.286 -3.253 0.343
C4 0.036 -0.726 0.524
C5 -0.313 0.454 1.188
C6 -0.200 1.688 0.564
C7 0.259 1.779 -0.748
C8 0.377 3.122 -1.428
C9 -0.787 3.421 -2.269
N10 -1.706 3.650 -2.931
C11 0.585 0.609 -1.426
C12 0.469 -0.626 -0.802
H13 0.314 -1.304 3.152
H14 0.020 -3.119 3.008
H15 -0.439 -4.133 0.964
H16 -1.159 -3.118 -0.297
H17 0.567 -3.449 -0.310
H18 -0.696 0.404 2.198
H19 -0.483 2.586 1.096
H20 1.265 3.155 -2.059
H21 0.473 3.916 -0.688
H22 0.930 0.660 -2.452
H23 0.730 -1.518 -1.352